Calculated reaction energies (gas phase, 298.15 K, from a machine-learned potential, ±0.6 kcal/mol)

| reaction | type | ΔH (kcal/mol) | Gibbs energy of reaction (kcal/mol) |
| --- | --- | --- | --- |
| CC(C)C1CCCC1S + ClCl (chlorine) → CC(C)(Cl)C1CCCC1S + Cl (hydrogen chloride) | chlorination of a saturated carbon | -33.6 | -32.5 |